**Enthalpies of isomers (computed, gas phase, 298.15 K)**

C7H5N5O4 (±0.3 kcal/mol):

isomer: ΔH relative to the lowest isomer listed (kcal/mol)
O=C(O)c1nc(/C=N/O)c(O)c2[nH]nnc12: 0.0
O=C(O)c1nc(/C=N\O)c(O)c2[nH]nnc12: 4.6

C9H8N4O (±0.6 kcal/mol):

NNc1ccc2nccnc2c1C=O: 0.0
O=CCCc1nncc2ncncc12: 9.7
N#C[C@H]1C[C@@H]1C(=O)Nc1cccnn1: 13.6
O/N=C\Nc1cccc2nnccc12: 33.9

C12H10ClN3O2S (±0.3 kcal/mol):

N/C(=N\OC(=O)Nc1cccs1)c1ccccc1Cl: 0.0
N/C(=N/OC(=O)Nc1cccs1)c1ccccc1Cl: 5.1

C13H14N2S (±0.3 kcal/mol):

C(#C[C@H]1NC[C@@H]2CC[C@@H]2S1)c1ccncc1: 0.0
C(#C[C@H]1NC[C@H]2CC[C@H]2S1)c1ccncc1: 2.3
C(#C[C@H]1NC[C@@H]2CC[C@H]2S1)c1ccncc1: 5.0
C(#C[C@H]1NC[C@H]2CC[C@@H]2S1)c1ccncc1: 5.0

C8H11ClO2 (±0.2 kcal/mol):

O=C(O)C/C(=C/CCl)C1CC1: 0.0
O=C(O)C/C(=C\CCl)C1CC1: 0.4

C7H11NO3 (±0.5 kcal/mol):

C=C(C)[C@H](O)C(=O)CC(N)=O: 0.0
CCC[C@](O)(C#N)C(=O)OC: 5.9
COC(=O)[C@H]1NCC[C@@H]1C=O: 9.5
C#CC[C@H](O)C(=O)NCOC: 42.5

C7H9F2NS (±0.5 kcal/mol):

N[C@H](Cc1cccs1)C(F)F: 0.0
N[C@H](CC(F)F)c1cccs1: 0.5

C11H12N4O (±0.7 kcal/mol):

CNc1cccc(C(=O)Nc2c[nH]cn2)c1: 0.0
COc1cccc(CNc2ncncn2)c1: 14.1
NNc1ccnc(OCc2ccccc2)n1: 27.9
CN(c1cc2c(cn1)OCC2)c1ccn[nH]1: 36.2
C[C@H](c1c[nH]c(OCC#N)c1)n1ccnc1: 40.6
CCOc1cccc(Nc2ccnnn2)c1: 57.4
CCOc1nnncc1/C=C/n1cccc1: 73.0